Effects of one substituent, calculated (isolated molecules, 298.15 K, ±0.5 kcal/mol):

**Bond dissociation enthalpy**

substituent,molecule,product,bond dissociation enthalpy (kcal/mol)
bromo,Brc1nc(C2CC2)cs1,Brc1nc(C2CC2)[c]s1 + [H],116.5
ethynyl,C#Cc1nc(C2CC2)cs1,C#Cc1nc(C2CC2)[c]s1 + [H],117.9
mercapto,Sc1nc(C2CC2)cs1,Sc1nc(C2CC2)[c]s1 + [H],118.3
H,c1nc(C2CC2)cs1,[c]1scnc1C1CC1 + [H],118.4
fluoro,Fc1nc(C2CC2)cs1,Fc1nc(C2CC2)[c]s1 + [H],118.4
cyano,N#Cc1nc(C2CC2)cs1,N#Cc1nc(C2CC2)[c]s1 + [H],118.4
trifluoromethyl,FC(F)(F)c1nc(C2CC2)cs1,FC(F)(F)c1nc(C2CC2)[c]s1 + [H],118.5
methoxycarbonyl,COC(=O)c1nc(C2CC2)cs1,COC(=O)c1nc(C2CC2)[c]s1 + [H],118.5
hydroxy,Oc1nc(C2CC2)cs1,Oc1nc(C2CC2)[c]s1 + [H],118.5
ethyl,CCc1nc(C2CC2)cs1,CCc1nc(C2CC2)[c]s1 + [H],118.5
isopropyl,CC(C)c1nc(C2CC2)cs1,CC(C)c1nc(C2CC2)[c]s1 + [H],118.7
hydroxymethyl,OCc1nc(C2CC2)cs1,OCc1nc(C2CC2)[c]s1 + [H],118.8

substituent	molecule	product	bond dissociation enthalpy (kcal/mol)
H	propynylbenzene, CC#Cc1ccccc1	CC#Cc1[c]cccc1 + [H]	113.7
formyl	CC#Cc1cccc(C=O)c1	CC#Cc1[c]ccc(C=O)c1 + [H]	113.9
4-aminophenyl	CC#Cc1cccc(-c2ccc(N)cc2)c1	CC#Cc1[c]ccc(-c2ccc(N)cc2)c1 + [H]	114.1
methylsulfonyl	CC#Cc1cccc(S(C)(=O)=O)c1	CC#Cc1[c]ccc(S(C)(=O)=O)c1 + [H]	114.1
2-furyl	CC#Cc1cccc(-c2ccco2)c1	CC#Cc1[c]ccc(-c2ccco2)c1 + [H]	114.2
4-cyanophenyl	CC#Cc1cccc(-c2ccc(C#N)cc2)c1	CC#Cc1[c]ccc(-c2ccc(C#N)cc2)c1 + [H]	114.2
4-nitrophenyl	CC#Cc1cccc(-c2ccc([N+](=O)[O-])cc2)c1	CC#Cc1[c]ccc(-c2ccc([N+](=O)[O-])cc2)c1 + [H]	114.3

**Proton affinity**

substituent,molecule,product,proton affinity (kcal/mol)
fluoro,OC1CCN(F)C1,OC1CC[NH+](F)C1,210.2
bromo,OC1CCN(Br)C1,OC1CC[NH+](Br)C1,217.1
hydroxy,OC1CCN(O)C1,OC1CC[NH+](O)C1,220.9
acetamido,CC(=O)NN1CCC(O)C1,CC(=O)N[NH+]1CCC(O)C1,224.5
H,OC1CCNC1,OC1CC[NH2+]C1,227.7
phenyl,OC1CCN(c2ccccc2)C1,OC1CC[NH+](c2ccccc2)C1,227.8
hydroxymethyl,OCN1CCC(O)C1,OC[NH+]1CCC(O)C1,228.2
cyclopropyl,OC1CCN(C2CC2)C1,OC1CC[NH+](C2CC2)C1,231.4
aminomethyl,NCN1CCC(O)C1,NC[NH+]1CCC(O)C1,234.7
benzyl,OC1CCN(Cc2ccccc2)C1,OC1CC[NH+](Cc2ccccc2)C1,234.9
isopropyl,CC(C)N1CCC(O)C1,CC(C)[NH+]1CCC(O)C1,235.4
tert-butyl,CC(C)(C)N1CCC(O)C1,CC(C)(C)[NH+]1CCC(O)C1,237.4